# Computed enthalpies of homolysis (gas phase, 298.15 K, ±0.4 kcal/mol)

## Fc1ccns1

bond	radicals formed	enthalpy of homolysis (kcal/mol)
C-H	Fc1c[c]ns1 + hydrogen atom ([H])	110.2
C-H	Fc1[c]cns1 + hydrogen atom ([H])	118.3
C-F	fluorine atom ([F]) + [c]1ccns1	122.9

## Fc1ccsc1Br

bond	radicals formed	enthalpy of homolysis (kcal/mol)
C-Br	Fc1[c]scc1 + bromine atom ([Br])	84.8
C-H	Fc1[c]csc1Br + hydrogen atom ([H])	117.0
C-H	Fc1c[c]sc1Br + hydrogen atom ([H])	117.8
C-F	fluorine atom ([F]) + Brc1[c]ccs1	125.5

## Fc1ccsc1CNC12CCCCCC1SCOC2

bond	radicals formed	enthalpy of homolysis (kcal/mol)
C-N	[CH2]c1sccc1F + [NH]C12CCCCCC1SCOC2	68.6
C-H	Fc1ccsc1[CH]NC12CCCCCC1SCOC2 + hydrogen atom ([H])	78.4
C-N	[NH]Cc1sccc1F + C1CC[C]2COCSC2CC1	83.1
C-H	Fc1ccsc1CNC12CCCCC[C]1SCOC2 + hydrogen atom ([H])	90.8
C-H	Fc1ccsc1CNC12CCCCCC1S[CH]OC2 + hydrogen atom ([H])	92.6
C-H	Fc1ccsc1CNC12C[CH]CCCC1SCOC2 + hydrogen atom ([H])	95.0
C-H	Fc1ccsc1CNC12CCC[CH]CC1SCOC2 + hydrogen atom ([H])	95.4
C-H	Fc1ccsc1CNC12CC[CH]CCC1SCOC2 + hydrogen atom ([H])	95.6
C-H	Fc1ccsc1CNC12[CH]CCCCC1SCOC2 + hydrogen atom ([H])	96.7
N-H	Fc1ccsc1C[N]C12CCCCCC1SCOC2 + hydrogen atom ([H])	97.5
C-H	Fc1ccsc1CNC12[CH]OCSC1CCCCC2 + hydrogen atom ([H])	98.1
C-H	Fc1ccsc1CNC12CCCC[CH]C1SCOC2 + hydrogen atom ([H])	98.2
C-C	Fc1[c]scc1 + [CH2]NC12CCCCCC1SCOC2	103.1
C-H	Fc1[c]csc1CNC12CCCCCC1SCOC2 + hydrogen atom ([H])	116.6
C-H	Fc1c[c]sc1CNC12CCCCCC1SCOC2 + hydrogen atom ([H])	117.5
C-F	fluorine atom ([F]) + [c]1ccsc1CNC12CCCCCC1SCOC2	125.5

## Fc1cn[nH]c1

bond	radicals formed	enthalpy of homolysis (kcal/mol)
N-H	FC1=C[N]N=C1 + hydrogen atom ([H])	104.4
C-H	Fc1[c]n[nH]c1 + hydrogen atom ([H])	118.9
C-H	Fc1[c][nH]nc1 + hydrogen atom ([H])	121.3
C-F	fluorine atom ([F]) + [c]1cn[nH]c1	126.9